Conformers of CC(=O)OCOc1ccccc1 (computed, gas phase, atoms numbered as in the SMILES, hydrogens last, ±0.4 kJ/mol)

conformer,shape,energy above the lowest (kJ/mol)
1,C1-C2-O4-C5 175°; C2-O4-C5-O6 -81°; O4-C5-O6-C7 -73°; C5-O6-C7-C8 -170°,0.0
2,C1-C2-O4-C5 -175°; C2-O4-C5-O6 129°; O4-C5-O6-C7 -76°; C5-O6-C7-C8 176°,2.0
3,C1-C2-O4-C5 -179°; C2-O4-C5-O6 174°; O4-C5-O6-C7 78°; C5-O6-C7-C8 -11°,4.0
4,C1-C2-O4-C5 175°; C2-O4-C5-O6 -83°; O4-C5-O6-C7 179°; C5-O6-C7-C8 -178°,8.7